Bond strengths of COC(=O)N1CC1C(F)F (computed, gas phase, 298.15 K, from a machine-learned potential, ±0.5 kcal/mol):

bond: radicals formed; bond dissociation enthalpy (kcal/mol)
C-O: [CH3] + [O]C(=O)N1CC1C(F)F; 87.7
C-O: C[O] + O=[C]N1CC1C(F)F; 101.1
C-N: CO[C]=O + FC(F)C1C[N]1; 89.6
C-C: COC(=O)N1[CH]C1 + F[CH]F; 100.1
C-F: COC(=O)N1CC1[CH]F + [F]; 118.4
C-H: [CH2]OC(=O)N1CC1C(F)F + [H]; 99.8
C-H: COC(=O)N1[CH]C1C(F)F + [H]; 107.4
C-H: COC(=O)N1C[C]1C(F)F + [H]; 107.6
C-H: COC(=O)N1CC1[C](F)F + [H]; 101.8